Calculated acidities (gas phase, 298.15 K, ±2 kJ/mol)

COC(=O)c1ccc(N)s1:

ion formed: atom; deprotonation enthalpy (kJ/mol)
COC(=O)c1ccc([NH-])s1: N; 1443.8

COC(=O)c1ccc(S)s1:

COC(=O)c1ccc([S-])s1: S; 1361.5